**Acidities of O=P(O)(O)OCC(O)O (calculated, isolated molecules, 298.15 K, from a machine-learned potential, ±0.02 eV)**

ion formed	atom	deprotonation enthalpy (eV)
O=P([O-])(O)OCC(O)O	O	13.808